Relaxed molecules: calculated positions (Å); atoms in the order of the SMILES, hydrogens last

**C=C/C=C(/CCO)C(=O)COC**

| atom | x (Å) | y (Å) | z (Å) |
| --- | --- | --- | --- |
| C1 | 0.818 | 1.162 | -3.264 |
| C2 | 0.581 | 0.303 | -2.265 |
| C3 | 1.346 | 0.299 | -1.031 |
| C4 | 1.151 | -0.517 | 0.018 |
| C5 | 1.983 | -0.454 | 1.265 |
| C6 | 1.144 | -0.016 | 2.464 |
| O7 | 0.542 | 1.246 | 2.268 |
| C8 | 0.065 | -1.545 | 0.046 |
| O9 | 0.311 | -2.723 | 0.182 |
| C10 | -1.387 | -1.098 | -0.023 |
| O11 | -1.499 | 0.263 | 0.317 |
| C12 | -2.839 | 0.710 | 0.243 |
| H13 | 0.238 | 1.143 | -4.175 |
| H14 | 1.605 | 1.901 | -3.188 |
| H15 | -0.207 | -0.431 | -2.383 |
| H16 | 2.164 | 1.009 | -0.974 |
| H17 | 2.408 | -1.439 | 1.472 |
| H18 | 2.799 | 0.253 | 1.118 |
| H19 | 0.388 | -0.778 | 2.686 |
| H20 | 1.781 | 0.075 | 3.343 |
| H21 | -0.120 | 1.140 | 1.575 |
| H22 | -1.769 | -1.279 | -1.037 |
| H23 | -1.957 | -1.731 | 0.663 |
| H24 | -2.845 | 1.758 | 0.525 |
| H25 | -3.479 | 0.145 | 0.926 |
| H26 | -3.223 | 0.606 | -0.774 |

**N#CC/C=C(\c1cccs1)C1CC1**

| atom | x (Å) | y (Å) | z (Å) |
| --- | --- | --- | --- |
| N1 | -4.686 | 0.318 | 0.796 |
| C2 | -3.610 | 0.616 | 0.495 |
| C3 | -2.246 | 0.976 | 0.102 |
| C4 | -1.465 | -0.243 | -0.311 |
| C5 | -0.172 | -0.472 | -0.038 |
| C6 | 0.678 | 0.493 | 0.675 |
| C7 | 0.764 | 1.853 | 0.520 |
| C8 | 1.724 | 2.456 | 1.375 |
| C9 | 2.358 | 1.543 | 2.167 |
| S10 | 1.799 | -0.045 | 1.871 |
| C11 | 0.493 | -1.744 | -0.444 |
| C12 | 0.046 | -2.527 | -1.639 |
| C13 | 1.346 | -1.769 | -1.683 |
| H14 | -2.319 | 1.696 | -0.716 |
| H15 | -1.762 | 1.483 | 0.936 |
| H16 | -2.018 | -0.999 | -0.850 |
| H17 | 0.183 | 2.399 | -0.210 |
| H18 | 1.939 | 3.513 | 1.396 |
| H19 | 3.120 | 1.718 | 2.906 |
| H20 | 0.873 | -2.327 | 0.387 |
| H21 | -0.771 | -2.141 | -2.229 |
| H22 | 0.087 | -3.603 | -1.574 |
| H23 | 1.370 | -0.866 | -2.274 |
| H24 | 2.270 | -2.327 | -1.655 |

**COC/C=C/CC#N**

| atom | x (Å) | y (Å) | z (Å) |
| --- | --- | --- | --- |
| C1 | -2.735 | 0.728 | -1.203 |
| O2 | -1.637 | 0.174 | -0.515 |
| C3 | -0.452 | 0.877 | -0.788 |
| C4 | 0.698 | 0.276 | -0.052 |
| C5 | 0.593 | -0.780 | 0.748 |
| C6 | 1.736 | -1.404 | 1.501 |
| C7 | 3.016 | -0.737 | 1.268 |
| N8 | 4.015 | -0.191 | 1.065 |
| H9 | -2.581 | 0.688 | -2.285 |
| H10 | -3.610 | 0.138 | -0.943 |
| H11 | -2.900 | 1.769 | -0.909 |
| H12 | -0.244 | 0.864 | -1.867 |
| H13 | -0.562 | 1.932 | -0.501 |
| H14 | 1.657 | 0.757 | -0.205 |
| H15 | -0.372 | -1.248 | 0.890 |
| H16 | 1.535 | -1.388 | 2.573 |
| H17 | 1.844 | -2.453 | 1.222 |

**CC#CC(=O)CCOC**

| atom | x (Å) | y (Å) | z (Å) |
| --- | --- | --- | --- |
| C1 | -0.194 | 1.505 | 4.367 |
| C2 | -0.417 | 1.186 | 2.963 |
| C3 | -0.627 | 0.932 | 1.801 |
| C4 | -0.855 | 0.613 | 0.402 |
| O5 | -1.849 | 0.993 | -0.182 |
| C6 | 0.215 | -0.215 | -0.261 |
| C7 | -0.086 | -0.495 | -1.714 |
| O8 | 0.975 | -1.273 | -2.222 |
| C9 | 0.778 | -1.580 | -3.583 |
| H10 | -0.514 | 2.523 | 4.580 |
| H11 | 0.858 | 1.408 | 4.624 |
| H12 | -0.766 | 0.829 | 4.999 |
| H13 | 1.169 | 0.306 | -0.160 |
| H14 | 0.321 | -1.149 | 0.295 |
| H15 | -1.037 | -1.028 | -1.813 |
| H16 | -0.179 | 0.442 | -2.273 |
| H17 | 1.626 | -2.175 | -3.908 |
| H18 | 0.722 | -0.671 | -4.188 |
| H19 | -0.142 | -2.154 | -3.728 |

**CO/C(Cc1ccc(F)cc1)=N/CP(C)C**

| atom | x (Å) | y (Å) | z (Å) |
| --- | --- | --- | --- |
| C1 | 1.783 | 0.424 | 2.944 |
| O2 | 1.803 | -0.606 | 1.959 |
| C3 | 0.605 | -0.901 | 1.400 |
| C4 | 0.776 | -1.959 | 0.338 |
| C5 | 0.852 | -1.361 | -1.047 |
| C6 | 1.820 | -0.403 | -1.349 |
| C7 | 1.885 | 0.175 | -2.610 |
| C8 | 0.968 | -0.223 | -3.568 |
| F9 | 1.025 | 0.332 | -4.789 |
| C10 | -0.001 | -1.172 | -3.309 |
| C11 | -0.051 | -1.737 | -2.038 |
| N12 | -0.443 | -0.299 | 1.777 |
| C13 | -1.706 | -0.567 | 1.130 |
| P14 | -2.507 | 0.938 | 0.391 |
| C15 | -1.102 | 1.628 | -0.565 |
| C16 | -2.449 | 2.054 | 1.847 |
| H17 | 2.811 | 0.527 | 3.275 |
| H18 | 1.419 | 1.356 | 2.515 |
| H19 | 1.137 | 0.147 | 3.774 |
| H20 | -0.052 | -2.663 | 0.388 |
| H21 | 1.691 | -2.506 | 0.565 |
| H22 | 2.524 | -0.099 | -0.585 |
| H23 | 2.627 | 0.920 | -2.857 |
| H24 | -0.697 | -1.455 | -4.085 |
| H25 | -0.808 | -2.478 | -1.818 |
| H26 | -2.414 | -0.931 | 1.878 |
| H27 | -1.658 | -1.318 | 0.336 |
| H28 | -0.196 | 1.700 | 0.037 |
| H29 | -0.903 | 1.005 | -1.437 |
| H30 | -1.377 | 2.622 | -0.916 |
| H31 | -1.454 | 2.083 | 2.289 |
| H32 | -3.163 | 1.715 | 2.597 |
| H33 | -2.741 | 3.057 | 1.535 |

**c1csc(CO[SiH2]C2CC2)c1**

| atom | x (Å) | y (Å) | z (Å) |
| --- | --- | --- | --- |
| C1 | 0.277 | 0.431 | -2.857 |
| C2 | 1.023 | -0.700 | -2.683 |
| S3 | 0.266 | -1.803 | -1.618 |
| C4 | -1.077 | -0.755 | -1.383 |
| C5 | -2.171 | -1.088 | -0.420 |
| O6 | -1.743 | -1.029 | 0.933 |
| Si7 | -1.025 | 0.311 | 1.567 |
| C8 | 0.755 | 0.505 | 1.147 |
| C9 | 1.664 | 1.135 | 2.188 |
| C10 | 1.776 | -0.325 | 1.895 |
| C11 | -0.930 | 0.397 | -2.107 |
| H12 | 0.576 | 1.250 | -3.494 |
| H13 | 1.973 | -0.944 | -3.131 |
| H14 | -2.992 | -0.386 | -0.587 |
| H15 | -2.547 | -2.096 | -0.584 |
| H16 | -1.117 | 0.141 | 3.030 |
| H17 | -1.790 | 1.502 | 1.128 |
| H18 | 1.015 | 0.731 | 0.120 |
| H19 | 1.231 | 1.427 | 3.134 |
| H20 | 2.444 | 1.788 | 1.830 |
| H21 | 1.417 | -1.018 | 2.643 |
| H22 | 2.635 | -0.667 | 1.339 |
| H23 | -1.660 | 1.193 | -2.090 |